Calculated electron affinities of radicals (gas phase, 298.15 K, from a machine-learned potential, ±0.6 kcal/mol):

| radical | anion | electron affinity (kcal/mol) |
| --- | --- | --- |
| CCC([O])=CC(=O)Cc1cccs1 | CCC([O-])=CC(=O)Cc1cccs1 | 70.7 |
| CCC(O)=CC(=O)[CH]c1cccs1 | CCC(O)=CC(=O)[CH-]c1cccs1 | 53.0 |
| [CH2]C(=O)Nc1cccc(C(=O)CCO)c1 | [CH2-]C(=O)Nc1cccc(C(=O)CCO)c1 | 52.4 |
| CC(=O)[N]c1cccc(C(=O)CCO)c1 | CC(=O)[N-]c1cccc(C(=O)CCO)c1 | 71.5 |
| CC(=O)Nc1cccc(C(=O)[CH]CO)c1 | CC(=O)Nc1cccc(C(=O)[CH-]CO)c1 | 58.3 |
| CC(=O)Nc1cccc(C(=O)CC[O])c1 | CC(=O)Nc1cccc(C(=O)CC[O-])c1 | 63.6 |
| [CH2]S(=O)(=O)C1CCC1N | [CH2-]S(=O)(=O)C1CCC1N | 54.0 |
| CS(=O)(=O)[C]1CCC1N | CS(=O)(=O)[C-]1CCC1N | 47.6 |
| CS(=O)(=O)C1CCC1[NH] | CS(=O)(=O)C1CCC1[NH-] | 39.0 |